**Geometry (computed, gas phase, Å, at the energy minimum)**

31
C11H10FN3O4S2
O 0.15 2.46 -0.16
C -0.32 -0.41 1.97
O 1.70 -0.83 0.84
H 2.82 1.00 2.13
C 1.10 -0.15 1.66
H -2.13 -2.35 -0.60
C 1.22 3.01 -2.46
H 1.63 0.92 3.45
O -0.68 -2.57 0.88
F -3.37 -2.24 1.69
N -0.57 -0.36 -1.22
C -0.22 -1.63 -1.26
C -1.07 -2.60 -0.49
H 1.31 1.93 2.04
S -1.25 0.72 2.87
N 1.74 -1.15 -2.54
C 0.32 0.46 -1.78
C 0.95 -2.02 -1.93
C -2.45 -1.32 1.99
C -1.10 -1.47 1.56
H 1.01 4.07 -2.33
H 1.24 -3.06 -1.99
H 2.19 2.75 -2.06
N 1.43 0.15 -2.43
C -2.68 -0.20 2.71
C 1.76 1.00 2.37
H -3.62 0.13 3.14
O -1.31 2.47 -2.16
H -0.90 -3.63 -0.82
H 1.14 2.74 -3.51
S -0.04 2.20 -1.55

Structure: CC(=O)c1scc(F)c1OCc1cnnc(S(C)(=O)=O)n1

18
C8H7NO2
H -1.39 0.57 -1.55
C -0.13 0.95 0.16
H -2.39 2.10 -0.43
C -0.50 2.39 0.35
H -2.00 3.71 0.03
C 1.09 -3.11 -0.25
H 1.84 -3.44 0.49
C -0.28 -1.16 -0.99
O 0.66 -3.87 -1.08
H -0.69 -1.79 -1.77
C 1.22 -0.90 0.89
C -0.68 0.16 -0.85
C 0.66 -1.70 -0.11
C 0.83 0.42 1.02
H 1.26 1.06 1.78
N -1.69 2.78 -0.19
H 1.95 -1.33 1.56
O 0.22 3.16 0.95

Structure: NC(=O)c1ccc(C=O)cc1

31
C11H14N2O3S
C 1.95 -0.48 -0.67
C 0.78 -1.34 -0.16
C -0.61 -0.76 -0.37
O -2.07 -1.45 -2.05
H 2.98 -0.83 1.30
H 0.83 -2.33 -0.60
H 2.31 1.57 -1.33
O 2.35 1.09 0.70
H -0.32 1.78 1.95
H 4.00 -0.04 0.05
C -0.73 0.70 0.10
H 0.00 1.75 -1.63
C 2.98 -0.17 0.44
O -0.25 -0.43 -2.65
H 0.32 2.57 -0.10
C 2.52 -0.98 -1.92
N -1.02 -0.89 -1.81
H -3.31 0.28 1.50
S -2.33 1.45 -0.37
H -3.54 -0.61 -0.03
C 1.70 1.05 -0.59
H -4.49 0.84 0.30
H -1.34 -1.38 0.15
H 0.89 -1.46 0.91
C -0.60 0.79 1.60
N 3.03 -1.39 -2.87
C -0.86 -0.16 2.50
C 0.30 1.59 -0.60
H -0.78 0.06 3.56
H -1.15 -1.16 2.23
C -3.52 0.37 0.44

Structure: C=C[C@@]1(SC)C[C@H]2OC[C@@]2(C#N)C[C@@H]1[N+](=O)[O-]

28
C10H16O2
C -2.75 -2.36 0.54
C 1.58 0.16 -0.18
H 1.92 -0.73 -2.15
H -2.81 -0.45 1.68
H 2.43 -0.43 0.19
O 0.87 2.37 -0.59
H 0.20 4.27 -0.78
C 0.12 -1.50 -1.15
H 0.66 -2.39 -0.85
H -2.64 -1.93 2.72
C 0.42 -0.13 0.78
H 1.96 4.09 -0.97
C 1.08 3.76 -0.41
H -0.72 -2.69 1.36
C -2.52 -1.49 1.75
H 2.84 1.81 -0.77
H 1.22 4.00 0.64
H 0.57 0.41 -2.06
H -3.02 -3.39 0.71
C -0.64 -0.94 0.05
C -1.36 -1.93 0.92
O 0.39 0.22 1.94
H 2.22 1.89 0.90
C 1.97 1.62 -0.13
H -1.36 -0.19 -0.31
H -3.18 -1.91 -0.33
C 1.10 -0.38 -1.52
H -0.54 -1.77 -1.97

Structure: COC[C@@H]1CC[C@@H](C2CC2)C1=O

33
C11H20N2
H 2.44 -0.47 -0.47
C 0.63 0.89 1.12
N -2.18 -0.14 -1.30
C -0.13 -1.38 -1.87
H -1.91 -0.48 0.81
H -0.10 -0.69 2.40
H -1.95 -2.26 -1.18
H 2.15 -2.20 -0.41
H 2.85 -0.96 1.82
C 0.85 -0.20 2.15
H -0.95 2.22 1.79
H -2.15 1.20 0.28
H 1.26 0.19 3.07
N 0.00 2.76 -0.07
H 1.12 1.57 -1.42
C -1.67 0.25 0.02
C -1.66 -1.41 -1.81
C 0.04 2.26 1.33
H 0.21 -0.66 -2.61
C -0.15 0.39 -0.11
H 0.23 -2.37 -2.16
H 1.63 -2.21 1.88
H -3.19 -0.17 -1.28
H 0.67 2.90 1.95
C 0.12 1.61 -1.00
H -0.85 3.27 -0.25
H -2.09 -1.56 -2.80
H -0.22 -1.69 0.19
C 1.84 -1.21 1.50
C 0.34 -1.02 -0.47
C 1.79 -1.23 -0.05
H -0.60 1.70 -1.81
H 1.63 1.11 0.73

Structure: C1C[C@@H]2CCNC[C@]23CNC[C@H]3C1